Relaxed molecules, calculated positions (bohr). Atoms in the order of the SMILES, hydrogens last

O=C[C@@H](O)/C=C\C(=O)[C@@H]1CO1

Bonds of each atom but hydrogen, with their lengths:
O1: C2 2.282
C2: O1 2.282, C3 2.874, H12 2.071
C3: C2 2.874, O4 2.646, C5 2.840, H13 2.069
O4: C3 2.646, H14 1.828
C5: C3 2.840, C6 2.535, H15 2.047
C6: C5 2.535, C7 2.786, H16 2.041
C7: C6 2.786, O8 2.303, C9 2.827
O8: C7 2.303
C9: C7 2.827, C10 2.776, O11 2.695, H17 2.046
C10: C9 2.776, O11 2.687, H18 2.042, H19 2.048
O11: C9 2.695, C10 2.687

C3 [C@@H]: H13, O4, C5 clockwise seen from C2
C5=C6 Z: C3 and C7 on the same side

atom,x (bohr),y (bohr),z (bohr)
O1,4.921,-4.972,-1.793
C2,3.080,-3.749,-1.225
C3,2.889,-2.514,1.363
O4,5.085,-2.996,2.758
C5,2.531,0.286,1.055
C6,0.386,1.520,0.504
C7,-2.069,0.247,0.168
O8,-2.311,-2.038,0.006
C9,-4.373,1.874,-0.020
C10,-4.401,4.006,-1.797
O11,-4.185,4.418,0.849
H12,1.483,-3.470,-2.514
H13,1.225,-3.335,2.278
H14,6.115,-4.085,1.712
H15,4.252,1.357,1.343
H16,0.396,3.559,0.425
H17,-6.126,0.908,0.404
H18,-6.181,4.560,-2.630
H19,-2.715,4.425,-2.881

C[Si](C)(C)[C@@H]1[C@@H]2[C@H]1[C@H]2[N+](=O)[O-]

Bonds of each atom but hydrogen, with their lengths:
C1: Si2 3.525, H12 2.063, H13 2.061, H14 2.062
Si2: C1 3.525, C3 3.524, C4 3.524, C5 3.544
C3: Si2 3.524, H15 2.061, H16 2.062, H17 2.061
C4: Si2 3.524, H18 2.060, H19 2.063, H20 2.063
C5: Si2 3.544, C6 2.839, C7 2.839, H21 2.062
C6: C5 2.839, C7 2.794, C8 2.812, H22 2.030
C7: C5 2.839, C6 2.794, C8 2.812, H23 2.031
C8: C6 2.812, C7 2.812, N9 2.790, H24 2.045
N9: C8 2.790, O10 2.308, O11 2.309
O10: N9 2.308
O11: N9 2.309

atom,x (bohr),y (bohr),z (bohr)
C1,2.522,-3.246,0.175
Si2,2.143,-0.078,-1.323
C3,4.797,2.048,-0.397
C4,1.998,-0.375,-4.831
C5,-0.896,1.353,-0.194
C6,-1.765,0.879,2.467
C7,-3.118,-0.330,0.343
C8,-4.496,1.414,2.066
N9,-6.250,0.206,3.869
O10,-8.167,1.385,4.381
O11,-5.682,-1.863,4.722
H12,0.971,-4.515,-0.313
H13,4.272,-4.128,-0.463
H14,2.606,-3.114,2.231
H15,4.921,2.234,1.652
H16,4.553,3.937,-1.187
H17,6.598,1.311,-1.076
H18,0.443,-1.595,-5.413
H19,3.747,-1.178,-5.573
H20,1.724,1.464,-5.724
H21,-1.347,3.212,-0.964
H22,-0.870,0.037,4.083
H23,-3.485,-2.295,-0.014
H24,-5.225,3.236,1.492

C=C/C=C(\C#N)C(=O)[C@@H]1CO1

Bonds of each atom but hydrogen, with their lengths:
C1: C2 2.535, H12 2.039, H13 2.043
C2: C1 2.535, C3 2.726, H14 2.047
C3: C2 2.726, C4 2.554, H15 2.049
C4: C3 2.554, C5 2.704, C7 2.828
C5: C4 2.704, N6 2.190
N6: C5 2.190
C7: C4 2.828, O8 2.286, C9 2.833
O8: C7 2.286
C9: C7 2.833, C10 2.782, O11 2.680, H16 2.046
C10: C9 2.782, O11 2.677, H17 2.044, H18 2.044
O11: C9 2.680, C10 2.677

C3=C4 E: C2 and C7 on opposite sides

atom,x (bohr),y (bohr),z (bohr)
C1,1.090,-4.835,-5.337
C2,0.976,-4.071,-2.923
C3,0.552,-1.456,-2.282
C4,0.411,-0.521,0.091
C5,0.673,-2.140,2.241
N6,0.874,-3.435,3.995
C7,-0.041,2.245,0.472
O8,-0.343,3.643,-1.311
C9,-0.165,3.194,3.138
C10,-2.240,4.934,3.775
O11,0.262,5.823,3.433
H12,1.404,-6.791,-5.819
H13,0.867,-3.503,-6.870
H14,1.201,-5.414,-1.395
H15,0.325,-0.101,-3.802
H16,0.624,2.008,4.606
H17,-2.936,4.969,5.697
H18,-3.541,5.450,2.285

CC[C@@H]1CC[C@H](C)C1

Bonds of each atom but hydrogen, with their lengths:
C1: C2 2.877, H9 2.061, H10 2.057, H11 2.059
C2: C1 2.877, C3 2.872, H12 2.069, H13 2.065
C3: C2 2.872, C4 2.910, C8 2.885, H14 2.072
C4: C3 2.910, C5 2.922, H15 2.064, H16 2.059
C5: C4 2.922, C6 2.908, H17 2.058, H18 2.063
C6: C5 2.908, C7 2.868, C8 2.883, H19 2.069
C7: C6 2.868, H20 2.060, H21 2.061, H22 2.063
C8: C3 2.885, C6 2.883, H23 2.061, H24 2.071

C6 [C@H]: H19, C7, C8 anticlockwise seen from C5

atom,x (bohr),y (bohr),z (bohr)
C1,-3.638,-3.345,3.493
C2,-2.679,-2.880,0.821
C3,-0.298,-1.276,0.744
C4,-0.635,1.411,1.808
C5,1.257,3.098,0.354
C6,2.633,1.343,-1.513
C7,3.477,2.652,-3.921
C8,0.746,-0.801,-1.903
H9,-2.204,-4.290,4.632
H10,-5.324,-4.524,3.494
H11,-4.110,-1.573,4.430
H12,-4.145,-1.935,-0.291
H13,-2.314,-4.689,-0.106
H14,1.175,-2.238,1.839
H15,-2.570,2.039,1.459
H16,-0.343,1.478,3.845
H17,2.576,4.063,1.604
H18,0.252,4.558,-0.701
H19,4.292,0.549,-0.565
H20,4.429,1.344,-5.196
H21,4.777,4.199,-3.514
H22,1.850,3.440,-4.914
H23,1.582,-2.479,-2.760
H24,-0.784,-0.153,-3.140

O=S1(=O)CCC=C1F

Bonds of each atom but hydrogen, with their lengths:
O1: S2 2.705
S2: O1 2.705, O3 2.700, C4 3.374, C7 3.353
O3: S2 2.700
C4: S2 3.374, C5 2.900, H9 2.055, H10 2.053
C5: C4 2.900, C6 2.846, H11 2.060, H12 2.057
C6: C5 2.846, C7 2.501, H13 2.040
C7: S2 3.353, C6 2.501, F8 2.496
F8: C7 2.496

atom,x (bohr),y (bohr),z (bohr)
O1,-1.271,-2.503,-3.513
S2,0.391,-2.291,-1.389
O3,2.263,-4.185,-0.945
C4,1.721,0.807,-1.247
C5,-0.060,2.403,0.393
C6,-1.532,0.637,2.071
C7,-1.433,-1.763,1.374
F8,-2.599,-3.713,2.408
H9,3.567,0.591,-0.370
H10,1.923,1.489,-3.173
H11,-1.359,3.490,-0.779
H12,1.026,3.744,1.513
H13,-2.636,1.297,3.655

NC(=O)/C=C(\O)Cc1cccs1

Bonds of each atom but hydrogen, with their lengths:
N1: C2 2.558, H13 1.891, H14 1.894
C2: N1 2.558, O3 2.343, C4 2.750
O3: C2 2.343
C4: C2 2.750, C5 2.555, H15 2.037
C5: C4 2.555, O6 2.515, C7 2.839
O6: C5 2.515, H16 1.875
C7: C5 2.839, C8 2.821, H17 2.063, H18 2.064
C8: C7 2.821, C9 2.585, S12 3.250
C9: C8 2.585, C10 2.688, H19 2.040
C10: C9 2.688, C11 2.580, H20 2.037
C11: C10 2.580, S12 3.236, H21 2.034
S12: C8 3.250, C11 3.236

C4=C5 Z: C2 and O6 on the same side

atom,x (bohr),y (bohr),z (bohr)
N1,-4.556,4.694,-0.899
C2,-4.091,3.054,1.008
O3,-5.411,3.081,2.943
C4,-1.989,1.313,0.670
C5,-1.432,-0.376,2.505
O6,-2.713,-0.542,4.663
C7,0.688,-2.260,2.383
C8,2.145,-2.280,-0.032
C9,4.312,-0.986,-0.592
C10,5.156,-1.382,-3.113
C11,3.608,-2.976,-4.424
S12,1.135,-3.994,-2.602
H13,-3.605,4.599,-2.531
H14,-6.063,5.832,-0.755
H15,-0.873,1.353,-1.034
H16,-4.042,0.777,4.562
H17,-0.122,-4.115,2.783
H18,1.965,-1.845,3.951
H19,5.260,0.210,0.762
H20,6.830,-0.536,-3.907
H21,3.799,-3.620,-6.344